Calculated reaction thermochemistry (gas phase, 298.15 K, machine-learned potential, ±2 kJ/mol):

reaction: type, reaction enthalpy (kJ/mol)
- C=CCC(=O)NO + ClCl (chlorine) ⇌ C=CC(Cl)C(=O)NO + Cl (hydrogen chloride): chlorination of a saturated carbon, -114.0
- C=CCC(=O)NO + [H][H] (hydrogen) ⇌ CCCC(=O)NO: hydrogenation of the C=C bond, -130.9
- C=CCC(=O)NO + O (water) ⇌ O=C(CCCO)NO: addition of water to the C=C bond, -46.2
- C=CCC(=O)NO + C (methane) ⇌ C=C (ethylene) + CCC(=O)NO: exchange of groups with methane, 18.3